**Bond lengths and angles (computed, isolated molecules, atoms numbered as in the SMILES, hydrogens last)**

O[C@@H](COc1ncon1)[C@H]1C[C@@H]2NCO[C@@H]2CCO1:

| bond | length (Å) |
| --- | --- |
| O1-C2 | 1.416 |
| C2-C3 | 1.521 |
| C3-O4 | 1.440 |
| O4-C5 | 1.323 |
| C5:N6 | 1.372 |
| N6:C7 | 1.291 |
| C7:O8 | 1.328 |
| O8:N9 | 1.408 |
| C2-C10 | 1.523 |
| C10-C11 | 1.528 |
| C11-C12 | 1.524 |
| C12-N13 | 1.475 |
| N13-C14 | 1.445 |
| C14-O15 | 1.424 |
| O15-C16 | 1.422 |
| C16-C17 | 1.519 |
| C17-C18 | 1.520 |
| C18-O19 | 1.417 |
| N9:C5 | 1.307 |
| O19-C10 | 1.422 |
| C16-C12 | 1.553 |
| O1-H20 | 0.962 |
| C2-H21 | 1.092 |
| C3-H22 | 1.088 |
| C3-H23 | 1.085 |
| C7-H24 | 1.076 |
| C10-H25 | 1.096 |
| C11-H26 | 1.092 |
| C11-H27 | 1.090 |
| C12-H28 | 1.092 |
| N13-H29 | 1.012 |
| C14-H30 | 1.095 |
| C14-H31 | 1.086 |
| C16-H32 | 1.098 |
| C17-H33 | 1.092 |
| C17-H34 | 1.092 |
| C18-H35 | 1.093 |
| C18-H36 | 1.088 |

| angle | value (degrees) |
| --- | --- |
| O1-C2-C3 | 104.9 |
| O1-C2-C10 | 111.4 |
| C3-C2-C10 | 113.5 |
| C2-C3-O4 | 112.1 |
| C3-O4-C5 | 116.2 |
| O4-C5-N6 | 119.1 |
| O4-C5-N9 | 125.1 |
| N6-C5-N9 | 115.8 |
| C5-N6-C7 | 100.8 |
| N6-C7-O8 | 115.0 |
| C7-O8-N9 | 106.0 |
| O8-N9-C5 | 102.3 |
| C2-C10-C11 | 114.4 |
| C2-C10-O19 | 104.2 |

O/C=C/O:

| bond | length (Å) |
| --- | --- |
| O1-C2 | 1.371 |
| C2=C3 | 1.331 |
| C3-O4 | 1.371 |
| O1-H5 | 0.960 |
| C2-H6 | 1.081 |
| C3-H7 | 1.080 |
| O4-H8 | 0.960 |

| angle | value (degrees) |
| --- | --- |
| O1-C2-C3 | 125.3 |
| C2-C3-O4 | 125.5 |

O/C=C\O:

| bond | length (Å) |
| --- | --- |
| O1-C2 | 1.381 |
| C2=C3 | 1.330 |
| C3-O4 | 1.360 |
| O1-H5 | 0.957 |
| C2-H6 | 1.078 |
| C3-H7 | 1.076 |
| O4-H8 | 0.963 |

| angle | value (degrees) |
| --- | --- |
| O1-C2-C3 | 118.3 |
| C2-C3-O4 | 123.5 |

O=C[C@@H]1COC[C@@H]2CCC[C@@]21/C=N/O:

| bond | length (Å) |
| --- | --- |
| O1=C2 | 1.208 |
| C2-C3 | 1.507 |
| C3-C4 | 1.521 |
| C4-O5 | 1.413 |
| O5-C6 | 1.413 |
| C6-C7 | 1.521 |
| C7-C8 | 1.529 |
| C8-C9 | 1.545 |
| C9-C10 | 1.543 |
| C10-C11 | 1.537 |
| C11-C12 | 1.502 |
| C12=N13 | 1.272 |
| N13-O14 | 1.403 |
| C11-C3 | 1.547 |
| C11-C7 | 1.546 |
| C2-H15 | 1.105 |
| C3-H16 | 1.097 |
| C4-H17 | 1.095 |
| C4-H18 | 1.087 |
| C6-H19 | 1.089 |
| C6-H20 | 1.098 |
| C7-H21 | 1.093 |
| C8-H22 | 1.090 |
| C8-H23 | 1.089 |
| C9-H24 | 1.089 |
| C9-H25 | 1.088 |
| C10-H26 | 1.087 |
| C10-H27 | 1.090 |
| C12-H28 | 1.090 |
| O14-H29 | 0.960 |

| angle | value (degrees) |
| --- | --- |
| O1-C2-C3 | 123.8 |
| C2-C3-C4 | 111.7 |
| C2-C3-C11 | 110.1 |
| C4-C3-C11 | 112.4 |
| C3-C4-O5 | 111.1 |
| C4-O5-C6 | 110.4 |
| O5-C6-C7 | 112.1 |
| C6-C7-C8 | 111.3 |
| C6-C7-C11 | 111.0 |
| C8-C7-C11 | 103.0 |
| C7-C8-C9 | 105.4 |
| C8-C9-C10 | 106.3 |
| C9-C10-C11 | 105.8 |
| C10-C11-C12 | 112.0 |